Calculated bond lengths and angles (isolated molecules, atoms numbered as in the SMILES, hydrogens last):

COCc1cccc(/C=C\Cc2ccccc2)c1

bond	length (Å)
C1-O2	1.413
O2-C3	1.415
C3-C4	1.509
C4:C5	1.390
C5:C6	1.393
C6:C7	1.387
C7:C8	1.400
C8-C9	1.474
C9=C10	1.339
C10-C11	1.503
C11-C12	1.511
C12:C13	1.396
C13:C14	1.389
C14:C15	1.392
C15:C16	1.389
C16:C17	1.392
C8:C18	1.394
C18:C4	1.393
C17:C12	1.394

angle	value (degrees)
C1-O2-C3	112.2
O2-C3-C4	112.9
C3-C4-C5	121.4
C3-C4-C18	119.3
C5-C4-C18	119.3
C4-C5-C6	120.1
C5-C6-C7	120.2
C6-C7-C8	120.5
C7-C8-C9	120.1
C7-C8-C18	118.6
C9-C8-C18	121.3
C8-C9-C10	126.3
C9-C10-C11	127.2
C10-C11-C12	112.5

COCc1cccc(/C=C/SC)c1

bond	length (Å)
C1-O2	1.412
O2-C3	1.412
C3-C4	1.510
C4:C5	1.393
C5:C6	1.391
C6:C7	1.388
C7:C8	1.400
C8-C9	1.465
C9=C10	1.341
C10-S11	1.744
S11-C12	1.802
C8:C13	1.398
C13:C4	1.390

angle	value (degrees)
C1-O2-C3	112.1
O2-C3-C4	113.3
C3-C4-C5	120.9
C3-C4-C13	119.6
C5-C4-C13	119.5
C4-C5-C6	120.0
C5-C6-C7	120.0
C6-C7-C8	120.8
C7-C8-C9	118.7
C7-C8-C13	118.3
C9-C8-C13	123.0
C8-C9-C10	125.6
C9-C10-S11	122.7
C10-S11-C12	99.6

COCc1cccc(/C=C\SC)c1

bond	length (Å)
C1-O2	1.412
O2-C3	1.414
C3-C4	1.507
C4:C5	1.394
C5:C6	1.389
C6:C7	1.389
C7:C8	1.399
C8-C9	1.462
C9=C10	1.344
C10-S11	1.746
S11-C12	1.802
C8:C13	1.401
C13:C4	1.390

angle	value (degrees)
C1-O2-C3	112.0
O2-C3-C4	113.0
C3-C4-C5	119.8
C3-C4-C13	120.7
C5-C4-C13	119.5
C4-C5-C6	120.0
C5-C6-C7	120.2
C6-C7-C8	120.9
C7-C8-C9	118.5
C7-C8-C13	118.1
C9-C8-C13	123.4
C8-C9-C10	128.9
C9-C10-S11	127.7
C10-S11-C12	98.9

COCc1cccc(/C=C/c2ccc(Cl)cc2)c1

bond	length (Å)
C1-O2	1.412
O2-C3	1.411
C3-C4	1.511
C4:C5	1.393
C5:C6	1.390
C6:C7	1.388
C7:C8	1.400
C8-C9	1.465
C9=C10	1.343
C10-C11	1.463
C11:C12	1.398
C12:C13	1.389
C13:C14	1.386
C14-Cl15	1.731
C14:C16	1.391
C16:C17	1.386
C8:C18	1.399
C18:C4	1.390
C17:C11	1.401

angle	value (degrees)
C1-O2-C3	112.0
O2-C3-C4	113.3
C3-C4-C5	120.8
C3-C4-C18	119.6
C5-C4-C18	119.5
C4-C5-C6	120.1
C5-C6-C7	120.0
C6-C7-C8	120.9
C7-C8-C9	118.7
C7-C8-C18	118.3
C9-C8-C18	123.0
C8-C9-C10	125.9
C9-C10-C11	126.4
C10-C11-C12	118.5

COCc1cccc(/C=C\c2ccc(Cl)cc2)c1

bond	length (Å)
C1-O2	1.412
O2-C3	1.415
C3-C4	1.508
C4:C5	1.397
C5:C6	1.387
C6:C7	1.392
C7:C8	1.395
C8-C9	1.473
C9=C10	1.343
C10-C11	1.474
C11:C12	1.397
C12:C13	1.390
C13:C14	1.387
C14-Cl15	1.731
C14:C16	1.390
C16:C17	1.388
C8:C18	1.400
C18:C4	1.388
C17:C11	1.398

angle	value (degrees)
C1-O2-C3	112.0
O2-C3-C4	112.7
C3-C4-C5	119.8
C3-C4-C18	120.9
C5-C4-C18	119.3
C4-C5-C6	120.1
C5-C6-C7	120.1
C6-C7-C8	120.6
C7-C8-C9	119.5
C7-C8-C18	118.5
C9-C8-C18	122.0
C8-C9-C10	127.8
C9-C10-C11	127.6
C10-C11-C12	119.7

COc1ccc(-c2cccc(/C=C/Br)c2)cc1

bond	length (Å)
C1-O2	1.414
O2-C3	1.358
C3:C4	1.396
C4:C5	1.382
C5:C6	1.401
C6-C7	1.478
C7:C8	1.400
C8:C9	1.388
C9:C10	1.389
C10:C11	1.396
C11-C12	1.468
C12=C13	1.333
C13-Br14	1.881
C11:C15	1.398
C6:C16	1.392
C16:C17	1.394
C17:C3	1.391
C15:C7	1.393

angle	value (degrees)
C1-O2-C3	116.9
O2-C3-C4	115.8
O2-C3-C17	124.5
C4-C3-C17	119.6
C3-C4-C5	120.1
C4-C5-C6	121.2
C5-C6-C7	120.9
C5-C6-C16	117.9
C7-C6-C16	121.3
C6-C7-C8	120.7
C6-C7-C15	120.7
C8-C7-C15	118.7
C7-C8-C9	120.5
C8-C9-C10	120.3